Geometry of Fc1ncccc1CCl, C6H5ClFN, calculated (gas phase, Å, at the energy minimum)

Rotational constants (GHz): 2.518, 1.007, 0.791

14
Fc1ncccc1CCl C6H5ClFN
H 0.7841 -0.5756 3.1171
F 1.6407 -1.5638 -0.9715
H -1.4434 1.4833 0.0853
H -0.9538 1.0990 2.5118
C 0.0050 0.0516 -0.5649
C 0.9476 -0.8555 -0.0786
C -0.4260 0.5549 1.7439
C -0.2340 0.2188 -2.0258
N 1.2305 -1.0818 1.1748
H -0.6528 1.1961 -2.2421
C -0.6939 0.7674 0.3951
H 0.6732 0.0695 -2.6001
C 0.5407 -0.3763 2.0829
Cl -1.4177 -0.9876 -2.6279